Calculated reaction enthalpies from bond strengths (gas phase, 298.15 K, bond dissociation enthalpies in kJ/mol, ±2 kJ/mol):

O=[N+]([O-])c1noc(S)n1 + C (methane) -> Cc1nc([N+](=O)[O-])no1 + S (hydrogen sulfide): ΔH -30.9 kJ/mol
  broken: C-S in O=[N+]([O-])c1noc(S)n1 403.0, C-H in C (methane) 438.0
  formed: C-C in Cc1nc([N+](=O)[O-])no1 491.4, S-H in S (hydrogen sulfide) 380.5

COCc1ccc(N)s1 + OO (hydrogen peroxide) -> COCc1ccc(O)s1 + NO (hydroxylamine): ΔH -80.3 kJ/mol
  broken: C-N in COCc1ccc(N)s1 438.7, O-O in OO (hydrogen peroxide) 209.5
  formed: C-O in COCc1ccc(O)s1 462.6, N-O in NO (hydroxylamine) 265.9

N#CCc1ccco1 (2-cyanomethylfuran) + ClCl (chlorine) -> N#CCCl + Clc1ccco1 (2-chlorofuran): ΔH -52.2 kJ/mol
  broken: C-C in N#CCc1ccco1 (2-cyanomethylfuran) 426.2, Cl-Cl in ClCl (chlorine) 242.0
  formed: C-Cl in N#CCCl 297.3, C-Cl in Clc1ccco1 (2-chlorofuran) 423.1

COc1cccc(F)n1 + Br (hydrogen bromide) -> COc1cccc(Br)n1 + F (hydrogen fluoride): ΔH -2.5 kJ/mol
  broken: C-F in COc1cccc(F)n1 530.7, Br-H in Br (hydrogen bromide) 364.7
  formed: C-Br in COc1cccc(Br)n1 327.6, F-H in F (hydrogen fluoride) 570.3

CC(C)(S)CC=O + C (methane) -> CCC(C)(C)S + C=O (formaldehyde): ΔH 41.5 kJ/mol
  broken: C-C in CC(C)(S)CC=O 340.2, C-H in C (methane) 438.0
  formed: C-C in CCC(C)(C)S 368.2, C-H in C=O (formaldehyde) 368.5